# Electron affinities of radicals, computed (gas phase, 298.15 K, ±0.02 eV)

radical: anion; electron affinity (eV)
[CH2]C(=O)C(C)=CS(C)(=O)=O: [CH2-]C(=O)C(C)=CS(C)(=O)=O; 2.605
[CH2]S(=O)(=O)C=C(C)C(C)=O: [CH2-]S(=O)(=O)C=C(C)C(C)=O; 2.755